Isomers (calculated, gas phase, 298.15 K)

C10H13NO2 (±2 kJ/mol)

| isomer | ΔH relative to the lowest isomer listed (kJ/mol) |
| --- | --- |
| CC(=O)Nc1c(C)cccc1CO | 0.0 |
| c1onc2c1CC[C@H]1CCOC[C@H]21 | 194.6 |

C4H7NO3 (±1.5 kJ/mol)

| isomer | ΔH relative to the lowest isomer listed (kJ/mol) |
| --- | --- |
| NC(=O)COCC=O | 0.0 |
| CC(=O)CCON=O | 219.3 |

C7H12BrN5O4Si (±1.2 kJ/mol)

| isomer | ΔH relative to the lowest isomer listed (kJ/mol) |
| --- | --- |
| C[Si](C)(C[N+](=O)[O-])O[C@H](Br)c1ncnn1/C=N/O | 0.0 |
| C[Si](C)(C[N+](=O)[O-])O[C@H](Br)c1ncnn1/C=N\O | 18.8 |

C7H11NOS (±1.9 kJ/mol)

| isomer | ΔH relative to the lowest isomer listed (kJ/mol) |
| --- | --- |
| CC(C)(C)c1csc(O)n1 | 0.0 |
| C=C[C@H]1CS[C@H](C(N)=O)C1 | 15.8 |
| CCCC(=O)SCCC#N | 27.7 |
| CC(C)c1csc(CO)n1 | 30.7 |
| CSc1ccc(CCO)[nH]1 | 60.6 |
| O=C1C[C@H](S)CN1C1CC1 | 85.4 |
| Cc1cc(N(C)C)oc1S | 117.7 |
| C=CN(C)C(=O)C1CSC1 | 126.2 |
| CS/C=N/C(=O)CC1CC1 | 141.7 |
| CN(C)COc1cccs1 | 143.4 |
| C#C[C@H]1CNCO[C@@H]1SC | 250.5 |
| CC#COCN[C@H]1CCS1 | 328.3 |

C6H6ClF3OS (±0.9 kJ/mol)

| isomer | ΔH relative to the lowest isomer listed (kJ/mol) |
| --- | --- |
| C=C[C@H](OC(F)(F)F)S/C=C\Cl | 0.0 |
| C=C[C@H](OC(F)(F)F)S/C=C/Cl | 5.1 |

C8H16O2Si (±0.9 kJ/mol)

| isomer | ΔH relative to the lowest isomer listed (kJ/mol) |
| --- | --- |
| O=C(O)C[C@@H]1CC[C@@H]([SiH3])CC1 | 0.0 |
| O=C(O)C[C@@H]1CC[C@H]([SiH3])CC1 | 6.2 |

C5H5F (±1.2 kJ/mol)

| isomer | ΔH relative to the lowest isomer listed (kJ/mol) |
| --- | --- |
| FC1C=CC=C1 | 0.0 |
| CC#C/C=C/F | 93.8 |
| C#C/C(C)=C/F | 99.5 |
| C#C/C=C/CF | 112.2 |
| C#CC/C=C/F | 120.3 |
| C#C[C@H]1C[C@@H]1F | 150.1 |
| F[C@H]1[C@@H]2C=C[C@H]12 | 174.0 |

C7H13NO4S (±1 kJ/mol)

| isomer | ΔH relative to the lowest isomer listed (kJ/mol) |
| --- | --- |
| CS(=O)(=O)[C@H]1CCCC[C@@H]1[N+](=O)[O-] | 0.0 |
| CS(=O)(=O)[C@H]1CCCC[C@H]1[N+](=O)[O-] | 9.2 |